Calculated positions (Å), relaxed molecules. Atoms in the order of the SMILES, hydrogens last

atom x y z
C1 -0.693 1.495 1.038
N2 -0.981 0.317 0.239
C3 -2.359 -0.100 0.427
C4 -0.725 0.577 -1.175
C5 0.741 0.774 -1.452
C6 1.659 -0.157 -1.192
S7 1.259 -1.793 -0.617
C8 1.782 -1.533 1.085
O9 2.276 -2.681 -1.232
H10 0.350 1.780 0.914
H11 -1.323 2.352 0.756
H12 -0.869 1.272 2.089
H13 -2.532 -0.313 1.481
H14 -3.077 0.672 0.108
H15 -2.546 -1.006 -0.146
H16 -1.295 1.450 -1.527
H17 -1.081 -0.291 -1.734
H18 1.062 1.719 -1.870
H19 2.715 -0.032 -1.401
H20 2.818 -1.200 1.081
H21 1.120 -0.804 1.544
H22 1.701 -2.497 1.581

Bonds of each atom but hydrogen, with their lengths:
C1: N2 1.452, H10 1.088, H11 1.100, H12 1.089
N2: C1 1.452, C3 1.452, C4 1.460
C3: N2 1.452, H13 1.089, H14 1.101, H15 1.088
C4: N2 1.460, C5 1.505, H16 1.100, H17 1.092
C5: C4 1.505, C6 1.333, H18 1.082
C6: C5 1.333, S7 1.780, H19 1.084
S7: C6 1.780, C8 1.799, O9 1.484
C8: S7 1.799, H20 1.088, H21 1.086, H22 1.087
O9: S7 1.484

Double bonds: C5=C6, S7=O9

C5=C6 Z: C4 and S7 on the same side

SMILES: CN(C)C/C=C\[S@](C)=O


atom x y z
C1 -1.443 -3.512 0.509
C2 -1.022 -2.322 -0.304
C3 0.085 -2.374 -1.151
C4 0.473 -1.260 -1.888
C5 -0.230 -0.053 -1.800
Si6 0.385 1.478 -2.647
O7 1.743 2.100 -1.948
C8 1.749 2.817 -0.723
C9 1.192 1.999 0.413
C10 1.734 0.741 0.685
C11 1.165 -0.079 1.642
C12 0.045 0.364 2.352
C13 -0.599 -0.522 3.277
N14 -1.133 -1.259 3.994
C15 -0.479 1.634 2.121
C16 0.097 2.442 1.147
C17 -1.355 -0.017 -0.967
C18 -1.744 -1.129 -0.232
H19 -1.633 -3.227 1.544
H20 -2.360 -3.948 0.112
H21 -0.675 -4.283 0.502
H22 0.651 -3.294 -1.228
H23 1.346 -1.333 -2.526
H24 0.798 1.185 -4.027
H25 -0.695 2.492 -2.598
H26 1.176 3.742 -0.825
H27 2.788 3.083 -0.527
H28 2.577 0.390 0.106
H29 1.560 -1.067 1.829
H30 -1.344 1.968 2.674
H31 -0.329 3.415 0.940
H32 -1.924 0.901 -0.875
H33 -2.605 -1.070 0.421

Bonds of each atom but hydrogen, with their lengths:
C1: C2 1.501, H19 1.090, H20 1.090, H21 1.088
C2: C1 1.501, C3 1.395, C18 1.396
C3: C2 1.395, C4 1.391, H22 1.083
C4: C3 1.391, C5 1.400, H23 1.084
C5: C4 1.400, Si6 1.855, C17 1.400
Si6: C5 1.855, O7 1.649, H24 1.470, H25 1.482
O7: Si6 1.649, C8 1.419
C8: O7 1.419, C9 1.507, H26 1.093, H27 1.090
C9: C8 1.507, C10 1.397, C16 1.391
C10: C9 1.397, C11 1.383, H28 1.081
C11: C10 1.383, C12 1.398, H29 1.080
C12: C11 1.398, C13 1.434, C15 1.393
C13: C12 1.434, N14 1.159
N14: C13 1.159
C15: C12 1.393, C16 1.390, H30 1.080
C16: C9 1.391, C15 1.390, H31 1.082
C17: C5 1.400, C18 1.389, H32 1.084
C18: C2 1.396, C17 1.389, H33 1.082

Triple bond: C13#N14
Aromatic bonds: C2:C3, C2:C18, C3:C4, C4:C5, C5:C17, C9:C10, C9:C16, C10:C11, C11:C12, C12:C15, C15:C16, C17:C18

SMILES: Cc1ccc([SiH2]OCc2ccc(C#N)cc2)cc1


atom x y z
C1 -2.386 -2.079 -2.198
C2 -2.074 -1.816 -1.064
C3 -1.677 -1.487 0.306
C4 -0.342 -0.779 0.357
C5 0.838 -1.509 0.473
C6 2.061 -0.848 0.493
C7 2.117 0.533 0.400
C8 0.939 1.280 0.284
C9 1.029 2.726 0.192
N10 -0.052 3.444 0.100
N11 -1.025 4.031 0.021
C12 -0.288 0.606 0.264
H13 -2.660 -2.310 -3.197
H14 -1.628 -2.405 0.893
H15 -2.447 -0.860 0.757
H16 0.798 -2.587 0.545
H17 2.977 -1.415 0.586
H18 3.072 1.042 0.420
H19 1.956 3.272 0.196
H20 -1.211 1.164 0.170

Bonds of each atom but hydrogen, with their lengths:
C1: C2 1.205, H13 1.061
C2: C1 1.205, C3 1.464
C3: C2 1.464, C4 1.512, H14 1.091, H15 1.091
C4: C3 1.512, C5 1.392, C12 1.389
C5: C4 1.392, C6 1.390, H16 1.081
C6: C5 1.390, C7 1.385, H17 1.081
C7: C6 1.385, C8 1.400, H18 1.082
C8: C7 1.400, C9 1.452, C12 1.400
C9: C8 1.452, N10 1.301, H19 1.076
N10: C9 1.301, N11 1.139
N11: N10 1.139
C12: C4 1.389, C8 1.400, H20 1.083

Double bonds: C9=N10, N10=N11
Triple bond: C1#C2
Aromatic bonds: C4:C5, C4:C12, C5:C6, C6:C7, C7:C8, C8:C12

SMILES: C#CCc1cccc(C=[N+]=[N-])c1


atom x y z
C1 0.148 1.554 2.035
P2 -0.127 1.970 0.271
C3 -1.877 2.504 0.358
C4 -0.360 0.234 -0.376
C5 -0.950 0.284 -1.769
O6 -2.095 0.440 -2.083
O7 0.036 0.120 -2.688
C8 1.305 0.008 -2.027
C9 0.988 -0.455 -0.606
C10 0.876 -1.970 -0.534
C11 0.604 -2.466 0.860
O12 0.602 -1.790 1.856
O13 0.375 -3.791 0.877
H14 -0.658 0.939 2.436
H15 1.087 1.018 2.159
H16 0.208 2.484 2.601
H17 -2.281 2.631 -0.644
H18 -1.918 3.461 0.877
H19 -2.492 1.780 0.895
H20 -1.033 -0.309 0.288
H21 1.785 0.986 -2.029
H22 1.907 -0.699 -2.593
H23 1.753 -0.114 0.093
H24 1.800 -2.446 -0.868
H25 0.087 -2.343 -1.192
H26 0.231 -4.034 1.801

Bonds of each atom but hydrogen, with their lengths:
C1: P2 1.833, H14 1.090, H15 1.088, H16 1.090
P2: C1 1.833, C3 1.832, C4 1.867
C3: P2 1.832, H17 1.088, H18 1.089, H19 1.091
C4: P2 1.867, C5 1.514, C9 1.531, H20 1.090
C5: C4 1.514, O6 1.197, O7 1.358
O6: C5 1.197
O7: C5 1.358, C8 1.435
C8: O7 1.435, C9 1.528, H21 1.089, H22 1.087
C9: C4 1.531, C8 1.528, C10 1.521, H23 1.091
C10: C9 1.521, C11 1.504, H24 1.092, H25 1.093
C11: C10 1.504, O12 1.204, O13 1.345
O12: C11 1.204
O13: C11 1.345, H26 0.966

Double bonds: C5=O6, C11=O12

SMILES: CP(C)[C@H]1C(=O)OC[C@@H]1CC(=O)O